Tautomers (calculated, isolated molecules, 298.15 K, from a machine-learned potential, ±1.5 kJ/mol)

| tautomer A | tautomer B | ΔH (A to B) (kJ/mol) | ΔG (A to B) (kJ/mol) | B at equilibrium (%) |
| --- | --- | --- | --- | --- |
| COCCC(=O)NO | COCCC(O)=NO | 15 | 14 | <1 |
| COCCC(=O)NO | COCC=C(O)NO | 90 | 91 | <1 |
| COCCC(=O)NO | COCCC(O)N=O | 107 | 106 | <1 |
| CP(C)CC(=O)NO | CP(C)C=C(O)NO | 76 | 74 | <1 |
| CP(C)CC(=O)NO | CP(C)CC(O)=NO | 10 | 10 | 2 |
| CP(C)CC(=O)NO | CP(C)CC(O)N=O | 109 | 107 | <1 |
| CS(=O)(=O)CC(=O)NO | CS(=O)(=O)C=C(O)NO | 58 | 58 | <1 |
| CS(=O)(=O)CC(=O)NO | CS(=O)(=O)CC(O)N=O | 108 | 106 | <1 |
| CS(=O)(=O)CC(=O)NO | CS(=O)(=O)CC(O)=NO | 17 | 15 | <1 |
| CS(=O)CC(=O)NO | CS(=O)CC(O)=NO | 22 | 22 | <1 |
| CS(=O)CC(=O)NO | CS(=O)CC(O)N=O | 119 | 116 | <1 |
| CS(=O)CC(=O)NO | CS(=O)C=C(O)NO | 70 | 69 | <1 |
| N#CCC(=O)NO | N#CC=C(O)NO | 62 | 65 | <1 |
| N#CCC(=O)NO | N#CCC(O)=NO | 11 | 12 | <1 |
| N#CCC(=O)NO | N#CCC(O)N=O | 104 | 105 | <1 |
| NC(=O)CC(=O)NO | NC(=O)CC(O)N=O | 109 | 110 | <1 |
| NC(=O)CC(=O)NO | NC(O)=CC(O)=NO | 63 | 63 | <1 |
| NC(=O)CC(=O)NO | N=C(O)CC(=O)NO | 55 | 56 | <1 |
| NC(=O)CC(=O)NO | N=C(O)CC(O)=NO | 66 | 67 | <1 |
| NCCC(=O)NO | NCC=C(O)NO | 85 | 85 | <1 |
| NCCC(=O)NO | NCCC(O)=NO | 20 | 16 | <1 |
| NCCC(=O)NO | NCCC(O)N=O | 113 | 112 | <1 |
| O=C(CB(O)O)NO | ONC(O)=CB(O)O | 58 | 60 | <1 |
| O=C(CB(O)O)NO | ON=C(O)CB(O)O | 1 | 0 | 49 |
| O=C(CB(O)O)NO | O=NC(O)CB(O)O | 104 | 105 | <1 |